Computed reaction enthalpies from bond strengths (gas phase, 298.15 K, bond dissociation enthalpies in kcal/mol, machine-learned potential, ±0.6 kcal/mol)

O=[N+]([O-])c1ccc(CC(O)C2CCC2)cc1 + F → OC(CF)C1CCC1 + O=[N+]([O-])c1ccccc1; broken C-C in O=[N+]([O-])c1ccc(CC(O)C2CCC2)cc1 105.6, F-H in F 136.3; formed C-F in OC(CF)C1CCC1 114.0, C-H in O=[N+]([O-])c1ccccc1 113.4; ΔH 241.9 - 227.4 = 14.5 kcal/mol

O=[N+]([O-])c1ccc(CC(O)CO)cc1 + Br → OCBr + O=[N+]([O-])c1ccc(CCO)cc1; broken C-C in O=[N+]([O-])c1ccc(CC(O)CO)cc1 85.6, Br-H in Br 87.2; formed C-Br in OCBr 68.7, C-H in O=[N+]([O-])c1ccc(CCO)cc1 95.5; ΔH 172.8 - 164.2 = 8.6 kcal/mol

OB(O)C(O)Cc1ccc(C(F)(F)F)cc1 + Cl → OB(O)C(O)Cl + Cc1ccc(C(F)(F)F)cc1; broken C-C in OB(O)C(O)Cc1ccc(C(F)(F)F)cc1 66.0, Cl-H in Cl 103.0; formed C-Cl in OB(O)C(O)Cl 72.7, C-H in Cc1ccc(C(F)(F)F)cc1 89.8; ΔH 169.0 - 162.5 = 6.5 kcal/mol

OB(O)CC(O)C1CO1 + OO → OB(O)C(O)C(O)C1CO1 + O; broken C-H in OB(O)CC(O)C1CO1 95.4, O-O in OO 50.1; formed C-O in OB(O)C(O)C(O)C1CO1 88.3, H-O in O 118.6; ΔH 145.5 - 206.9 = -61.4 kcal/mol